Arch cut from copper, Cu26, computed

Root-mean-square spreads of the atoms along three axes (Å): as cut 5.5 × 2.6 × 0.9, relaxed 2.3 × 1.8 × 1.4

Energy released: 16.6 eV, error not measured